Calculated effects of one substituent (gas phase, 298.15 K, machine-learned potential, ±0.5 kcal/mol)

**Bond dissociation enthalpy**

| substituent | molecule | product | bond dissociation enthalpy (kcal/mol) |
| --- | --- | --- | --- |
| bromo | CC(C)(O)CBr | [CH3] + C[C](O)CBr | 81.6 |
| tert-butyl | CC(C)(C)CC(C)(C)O | C[C](O)CC(C)(C)C + [CH3] | 82.0 |
| acetamido | CC(=O)NCC(C)(C)O | C[C](O)CNC(C)=O + [CH3] | 84.7 |
| chloro | CC(C)(O)CCl | [CH3] + C[C](O)CCl | 85.4 |
| methoxycarbonyl | COC(=O)CC(C)(C)O | COC(=O)C[C](C)O + [CH3] | 85.5 |
| carboxy | CC(C)(O)CC(=O)O | [CH3] + C[C](O)CC(=O)O | 85.6 |
| nitro | CC(C)(O)C[N+](=O)[O-] | [CH3] + C[C](O)C[N+](=O)[O-] | 85.8 |
| methoxy | COCC(C)(C)O | COC[C](C)O + [CH3] | 86.1 |

**Proton affinity**

| substituent | molecule | product | proton affinity (kcal/mol) |
| --- | --- | --- | --- |
| trifluoromethyl | C[Si](C)(C)COC(=O)OCC(F)(F)F | C[Si](C)(C)COC(=[OH+])OCC(F)(F)F | 197.0 |
| mercapto | C[Si](C)(C)COC(=O)OCS | C[Si](C)(C)COC(=[OH+])OCS | 202.5 |
| H | COC(=O)OC[Si](C)(C)C | COC(=[OH+])OC[Si](C)(C)C | 204.1 |
| propargyl | C#CCCOC(=O)OC[Si](C)(C)C | C#CCCOC(=[OH+])OC[Si](C)(C)C | 206.6 |
| acetyl | CC(=O)COC(=O)OC[Si](C)(C)C | CC(=O)COC(=[OH+])OC[Si](C)(C)C | 207.9 |
| acetoxy | CC(=O)OCOC(=O)OC[Si](C)(C)C | CC(=O)OCOC(=[OH+])OC[Si](C)(C)C | 210.5 |